Torsional energies (calculated, gas phase, the rest relaxed at each angle, atoms numbered as in the SMILES, hydrogens last, ±0.4 kJ/mol)

**ClC[C@@H]1C=CCCC1**

{"cl1_c2_c3_c4_angle_degrees": -150, "energy_kj_per_mol": 6.0}
{"cl1_c2_c3_c4_angle_degrees": -120, "energy_kj_per_mol": 16.1}
{"cl1_c2_c3_c4_angle_degrees": -90, "energy_kj_per_mol": 6.8}
{"cl1_c2_c3_c4_angle_degrees": -60, "energy_kj_per_mol": 0.3}
{"cl1_c2_c3_c4_angle_degrees": -30, "energy_kj_per_mol": 13.6}
{"cl1_c2_c3_c4_angle_degrees": 0, "energy_kj_per_mol": 25.3}
{"cl1_c2_c3_c4_angle_degrees": 30, "energy_kj_per_mol": 13.5}
{"cl1_c2_c3_c4_angle_degrees": 60, "energy_kj_per_mol": 1.6}
{"cl1_c2_c3_c4_angle_degrees": 90, "energy_kj_per_mol": 11.5}
{"cl1_c2_c3_c4_angle_degrees": 120, "energy_kj_per_mol": 25.1}
{"cl1_c2_c3_c4_angle_degrees": 150, "energy_kj_per_mol": 13.8}
{"cl1_c2_c3_c4_angle_degrees": 180, "energy_kj_per_mol": 0.0}

**N#Cc1cc(O)on1**

{"c4_c5_o6_h10_angle_degrees": -150, "energy_kj_per_mol": 3.3}
{"c4_c5_o6_h10_angle_degrees": -120, "energy_kj_per_mol": 10.1}
{"c4_c5_o6_h10_angle_degrees": -90, "energy_kj_per_mol": 14.5}
{"c4_c5_o6_h10_angle_degrees": -60, "energy_kj_per_mol": 13.2}
{"c4_c5_o6_h10_angle_degrees": -30, "energy_kj_per_mol": 8.4}
{"c4_c5_o6_h10_angle_degrees": 0, "energy_kj_per_mol": 5.9}
{"c4_c5_o6_h10_angle_degrees": 30, "energy_kj_per_mol": 8.4}
{"c4_c5_o6_h10_angle_degrees": 60, "energy_kj_per_mol": 13.2}
{"c4_c5_o6_h10_angle_degrees": 90, "energy_kj_per_mol": 14.5}
{"c4_c5_o6_h10_angle_degrees": 120, "energy_kj_per_mol": 10.1}
{"c4_c5_o6_h10_angle_degrees": 150, "energy_kj_per_mol": 3.3}
{"c4_c5_o6_h10_angle_degrees": 180, "energy_kj_per_mol": 0.0}